Reaction energies (computed, gas phase, 298.15 K, ±0.6 kcal/mol):

reaction: type | heat of reaction (kcal/mol) | ΔG (kcal/mol)
- CC(CN(C)C)C[N+](=O)[O-] + C → CCCN(C)C + CC[N+](=O)[O-]: exchange of groups with methane | 6.0 | 3.4
- CC(CS(C)(=O)=O)CS(C)(=O)=O + ClCl → CS(=O)(=O)CC(CCl)CS(C)(=O)=O + Cl: chlorination of a saturated carbon | -28.1 | -27.5
- CC(CS)CBr + ClCl → SCC(CCl)CBr + Cl: chlorination of a saturated carbon | -27.4 | -27.0
- CC(CS)CC(=O)O + ClCl → O=C(O)CC(CS)CCl + Cl: chlorination of a saturated carbon | -28.7 | -27.9